## Bond dissociation enthalpy by substituent (calculated, isolated molecules, 298.15 K, ±2 kJ/mol)

substituent: molecule | product | bond dissociation enthalpy (kJ/mol)
- acetamido: CC(=O)NCNC(=O)C(N)OC(C)=O | [CH2]NC(C)=O + CC(=O)OC(N)C([NH])=O | 409.9
- acetyl: CC(=O)CNC(=O)C(N)OC(C)=O | [CH2]C(C)=O + CC(=O)OC(N)C([NH])=O | 385.3
- methoxy: COCNC(=O)C(N)OC(C)=O | [CH2]OC + CC(=O)OC(N)C([NH])=O | 420.7
- dimethylamino: CC(=O)OC(N)C(=O)NCN(C)C | CC(=O)OC(N)C([NH])=O + [CH2]N(C)C | 393.6
- carbamoyl: CC(=O)OC(N)C(=O)NCC(N)=O | CC(=O)OC(N)C([NH])=O + [CH2]C(N)=O | 404.9
- vinyl: C=CCNC(=O)C(N)OC(C)=O | [CH2]C=C + CC(=O)OC(N)C([NH])=O | 354.9
- nitro: CC(=O)OC(N)C(=O)NC[N+](=O)[O-] | CC(=O)OC(N)C([NH])=O + [CH2][N+](=O)[O-] | 416.3
- cyano: CC(=O)OC(N)C(=O)NCC#N | CC(=O)OC(N)C([NH])=O + [CH2]C#N | 372.1
- hydroxymethyl: CC(=O)OC(N)C(=O)NCCO | CC(=O)OC(N)C([NH])=O + [CH2]CO | 426.1
- acetoxy: CC(=O)OCNC(=O)C(N)OC(C)=O | [CH2]OC(C)=O + CC(=O)OC(N)C([NH])=O | 420.7
- methylsulfonyl: CC(=O)OC(N)C(=O)NCS(C)(=O)=O | CC(=O)OC(N)C([NH])=O + [CH2]S(C)(=O)=O | 429.6
- hydroxy: CC(=O)OC(N)C(=O)NCO | CC(=O)OC(N)C([NH])=O + [CH2]O | 419.0
- isopropyl: CC(=O)OC(N)C(=O)NCC(C)C | CC(=O)OC(N)C([NH])=O + [CH2]C(C)C | 419.6
- methyl: CCNC(=O)C(N)OC(C)=O | [CH2]C + CC(=O)OC(N)C([NH])=O | 417.1
- tert-butyl: CC(=O)OC(N)C(=O)NCC(C)(C)C | CC(=O)OC(N)C([NH])=O + [CH2]C(C)(C)C | 421.3
- H: CNC(=O)C(N)OC(C)=O | [CH3] + CC(=O)OC(N)C([NH])=O | 413.5
- formyl: CC(=O)OC(N)C(=O)NCC=O | CC(=O)OC(N)C([NH])=O + [CH2]C=O | 386.3
- fluoro: CC(=O)OC(N)C(=O)NCF | CC(=O)OC(N)C([NH])=O + [CH2]F | 431.4
- ethyl: CCCNC(=O)C(N)OC(C)=O | [CH2]CC + CC(=O)OC(N)C([NH])=O | 417.2
- chloro: CC(=O)OC(N)C(=O)NCCl | CC(=O)OC(N)C([NH])=O + [CH2]Cl | 405.9